# Conformers, computed (isolated molecules, atoms numbered as in the SMILES, hydrogens last, ±0.004 eV)

## C#C[C@]1(OC(F)(F)F)CC[C@H]([C@H](O)[C@H]2C[C@H]3CNCC[C@H]32)C1

| conformer | shape | relative energy (eV) |
| --- | --- | --- |
| 1 | C2-C3-O4-C5 -78°; C3-O4-C5-F6 166°; C10-C11-C12-O13 -179°; C11-C12-O13-H30 165°; C11-C12-C14-C15 62° | 0.000 |
| 2 | C2-C3-O4-C5 -46°; C3-O4-C5-F6 -41°; C10-C11-C12-O13 54°; C11-C12-O13-H30 58°; C11-C12-C14-C15 167° | 0.014 |
| 3 | C2-C3-O4-C5 -160°; C3-O4-C5-F6 78°; C10-C11-C12-O13 -172°; C11-C12-O13-H30 -69°; C11-C12-C14-C15 173° | 0.038 |
| 4 | C2-C3-O4-C5 -76°; C3-O4-C5-F6 160°; C10-C11-C12-O13 -60°; C11-C12-O13-H30 69°; C11-C12-C14-C15 82° | 0.045 |
| 5 | C2-C3-O4-C5 77°; C3-O4-C5-F6 -153°; C10-C11-C12-O13 -64°; C11-C12-O13-H30 -174°; C11-C12-C14-C15 -177° | 0.072 |

## C#C[C@]1(OC(F)(F)F)CC[C@H]([C@@H](O)[C@H]2C[C@@H]3CNCC[C@H]32)C1

| conformer | shape | relative energy (eV) |
| --- | --- | --- |
| 1 | C2-C3-O4-C5 -47°; C3-O4-C5-F6 80°; C10-C11-C12-O13 -72°; C11-C12-O13-H30 43°; C11-C12-C14-C15 68°; C15 on C16 equatorial; C14 on C21 equatorial | 0.000 |
| 2 | C2-C3-O4-C5 -158°; C3-O4-C5-F6 77°; C10-C11-C12-O13 -60°; C11-C12-O13-H30 178°; C11-C12-C14-C15 71°; C15 on C16 equatorial; C14 on C21 equatorial | 0.044 |
| 3 | C2-C3-O4-C5 -79°; C3-O4-C5-F6 161°; C10-C11-C12-O13 -58°; C11-C12-O13-H30 173°; C11-C12-C14-C15 69° | 0.055 |
| 4 | C2-C3-O4-C5 -77°; C3-O4-C5-F6 160°; C10-C11-C12-O13 -59°; C11-C12-O13-H30 87°; C11-C12-C14-C15 70° | 0.104 |
| 5 | C2-C3-O4-C5 49°; C3-O4-C5-F6 -83°; C10-C11-C12-O13 -58°; C11-C12-O13-H30 -156°; C11-C12-C14-C15 171°; C15 on C16 equatorial; C14 on C21 equatorial | 0.110 |

## C#C[C@]1(OC(F)(F)F)CC[C@H]([C@@H](O)[C@@H]2C[C@H]3CNCC[C@H]32)C1

| conformer | shape | relative energy (eV) |
| --- | --- | --- |
| 1 | C2-C3-O4-C5 -78°; C3-O4-C5-F6 40°; C10-C11-C12-O13 -59°; C11-C12-O13-H30 80°; C11-C12-C14-C15 173° | 0.000 |
| 2 | C2-C3-O4-C5 -76°; C3-O4-C5-F6 168°; C10-C11-C12-O13 55°; C11-C12-O13-H30 -63°; C11-C12-C14-C15 -68° | 0.016 |
| 3 | C2-C3-O4-C5 49°; C3-O4-C5-F6 40°; C10-C11-C12-O13 -72°; C11-C12-O13-H30 36°; C11-C12-C14-C15 -82° | 0.026 |
| 4 | C2-C3-O4-C5 75°; C3-O4-C5-F6 -39°; C10-C11-C12-O13 59°; C11-C12-O13-H30 -55°; C11-C12-C14-C15 -177° | 0.033 |
| 5 | C2-C3-O4-C5 76°; C3-O4-C5-F6 -39°; C10-C11-C12-O13 63°; C11-C12-O13-H30 -55°; C11-C12-C14-C15 -70° | 0.043 |

## CC#CCC(=O)C(=O)CCC(=O)O

| conformer | shape | relative energy (eV) |
| --- | --- | --- |
| 1 | C3-C4-C5-O6 -120°; C4-C5-C7-O8 35°; C5-C7-C9-C10 172°; C7-C9-C10-C11 -68°; C9-C10-C11-O12 -12° | 0.000 |
| 2 | C3-C4-C5-O6 -1°; C4-C5-C7-O8 -13°; C5-C7-C9-C10 -160°; C7-C9-C10-C11 65°; C9-C10-C11-O12 1° | 0.022 |
| 3 | C3-C4-C5-O6 0°; C4-C5-C7-O8 -29°; C5-C7-C9-C10 -41°; C7-C9-C10-C11 -46°; C9-C10-C11-O12 23° | 0.035 |
| 4 | C3-C4-C5-O6 -108°; C4-C5-C7-O8 14°; C5-C7-C9-C10 -169°; C7-C9-C10-C11 68°; C9-C10-C11-O12 8° | 0.036 |
| 5 | C3-C4-C5-O6 1°; C4-C5-C7-O8 0°; C5-C7-C9-C10 180°; C7-C9-C10-C11 179°; C9-C10-C11-O12 -1° | 0.079 |

## CSC[C@H](C)CO

| conformer | shape | relative energy (eV) |
| --- | --- | --- |
| 1 | C1-S2-C3-C4 64°; S2-C3-C4-C5 178°; C3-C4-C6-O7 -77°; C4-C6-O7-H19 63° | 0.000 |
| 2 | C1-S2-C3-C4 179°; S2-C3-C4-C5 73°; C3-C4-C6-O7 -48°; C4-C6-O7-H19 77° | 0.046 |
| 3 | C1-S2-C3-C4 -172°; S2-C3-C4-C5 -170°; C3-C4-C6-O7 -74°; C4-C6-O7-H19 60° | 0.059 |
| 4 | C1-S2-C3-C4 98°; S2-C3-C4-C5 63°; C3-C4-C6-O7 -58°; C4-C6-O7-H19 -174° | 0.071 |
| 5 | C1-S2-C3-C4 -72°; S2-C3-C4-C5 -63°; C3-C4-C6-O7 61°; C4-C6-O7-H19 69° | 0.087 |

## O=CCC(=O)O/N=C/Cc1ccccc1

| conformer | shape | relative energy (eV) |
| --- | --- | --- |
| 1 | O1-C2-C3-C4 1°; C2-C3-C4-O5 -109°; C3-C4-O6-N7 -1°; C4-O6-N7-C8 -167°; N7-C8-C9-C10 -113° | 0.000 |
| 2 | O1-C2-C3-C4 -11°; C2-C3-C4-O5 112°; C3-C4-O6-N7 1°; C4-O6-N7-C8 172°; N7-C8-C9-C10 3° | 0.020 |
| 3 | O1-C2-C3-C4 -142°; C2-C3-C4-O5 -43°; C3-C4-O6-N7 179°; C4-O6-N7-C8 178°; N7-C8-C9-C10 116° | 0.029 |
| 4 | O1-C2-C3-C4 -136°; C2-C3-C4-O5 3°; C3-C4-O6-N7 0°; C4-O6-N7-C8 179°; N7-C8-C9-C10 -118° | 0.039 |
| 5 | O1-C2-C3-C4 -134°; C2-C3-C4-O5 2°; C3-C4-O6-N7 2°; C4-O6-N7-C8 -177°; N7-C8-C9-C10 -116° | 0.040 |